## Calculated reaction thermochemistry (isolated molecules, 298.15 K, from a machine-learned potential, ±0.6 kcal/mol)

| reaction | type | ΔH (kcal/mol) |
| --- | --- | --- |
| C#CCC1C=CNC=C1 + hydrogen chloride, Cl ⇌ C#CCC1C=CNCC1Cl | addition of hydrogen chloride to the C=C bond | -9.7 |
| C#CCC1C=CNC=C1 + hydrogen bromide, Br ⇌ C#CCC1C=CNCC1Br | addition of hydrogen bromide to the C=C bond | -11.5 |
| COC1COOO1 + chlorine, ClCl ⇌ COC1(Cl)COOO1 + hydrogen chloride, Cl | chlorination of a saturated carbon | -31.4 |
| COC1COOO1 + chlorine, ClCl ⇌ ClCOC1COOO1 + hydrogen chloride, Cl | chlorination of a saturated carbon | -30.8 |
| C=CC=CC(O)C(C)=O + methylamine, CN ⇌ C=CC=CC(O)C(C)=NC + water, O | imine formation with methylamine | -2.0 |
| C=CC=CC(O)C(C)=O + water, O ⇌ C=CC=CC(O)C(C)(O)O | hydration of the carbonyl group | -6.6 |